# Geometry and vibrations (computed, gas phase, Å, at the energy minimum)

## COc1ccc(C)c(Oc2ccccc2)c1, C14H14O2

Frequencies (harmonic, cm-1): 22, 40, 72, 84, 109, 156, 187, 220, 224, 278, 294, 320, 344, 399, 419, 461, 484, 509, 535, 550, 599, 627, 669, 702, 722, 752, 766, 781, 826, 833, 838, 872, 906, 964, 972, 980, 998, 1015, 1018, 1044, 1066, 1078, 1099, 1132, 1170, 1181, 1183, 1189, 1219, 1232, 1260, 1296, 1300, 1325, 1348, 1358, 1419, 1449, 1482, 1488, 1492, 1505, 1507, 1518, 1528, 1548, 1627, 1640, 1650, 1669, 3022, 3037, 3091, 3103, 3130, 3159, 3178, 3184, 3191, 3202, 3207, 3210, 3213, 3226
Zero-point energy: 154.0 kcal/mol
Entropy at 298.15 K (vibrations below 60 cm^-1 counted as 60): 497.3 J/(mol K)
Rotational constants (GHz): 1.005, 0.314, 0.275

30
C14H14O2
H 0.660 -1.323 -4.190
C 0.652 -0.560 -1.543
H 3.652 0.433 0.662
C 2.804 0.159 0.049
C -3.402 -0.221 2.354
C 1.809 -0.058 -2.129
O -0.542 -1.249 0.386
H -2.306 2.835 1.402
H 0.919 0.243 2.606
C 1.567 -0.513 2.160
H -0.212 -0.857 -2.117
C -1.435 -0.399 0.988
C 1.659 -0.345 0.672
H -4.184 -0.694 2.931
C 0.601 -0.691 -0.159
H 2.552 -0.428 2.613
H 0.001 0.327 -4.067
C -3.360 1.167 2.243
O 1.976 0.109 -3.468
C -2.348 1.759 1.499
H -4.107 1.776 2.730
H 3.783 0.688 -1.795
H -2.459 -2.084 1.808
C 2.889 0.305 -1.325
H 1.208 -0.059 -5.313
C -1.379 0.984 0.865
C 0.891 -0.262 -4.296
H 1.149 -1.487 2.415
C -2.444 -1.006 1.731
H -0.595 1.449 0.285

## COc1ccc(C)cc1C(F)(F)F, C9H9F3O

Frequencies (harmonic, cm-1): 30, 54, 80, 112, 152, 158, 219, 256, 300, 316, 354, 361, 380, 458, 474, 534, 544, 617, 622, 675, 744, 760, 775, 826, 906, 917, 964, 1020, 1064, 1070, 1094, 1164, 1182, 1188, 1197, 1215, 1234, 1290, 1315, 1332, 1354, 1420, 1458, 1480, 1496, 1508, 1508, 1517, 1551, 1640, 1673, 3025, 3040, 3095, 3106, 3128, 3165, 3178, 3203, 3225
Zero-point energy: 104.0 kcal/mol
Entropy at 298.15 K (vibrations below 60 cm^-1 counted as 60): 459.2 J/(mol K)
Rotational constants (GHz): 1.000, 0.718, 0.453

22
C9H9F3O
H -0.151 -1.531 3.158
H -0.398 1.761 -1.826
H 1.045 -0.559 4.044
C 0.081 1.045 0.120
H -1.960 -0.351 -3.321
C -0.310 -1.484 -0.931
C 0.775 -0.960 3.073
O 0.606 0.162 2.227
H 1.573 -1.609 2.710
C -0.278 0.882 -1.208
C 0.249 -0.078 0.945
H 0.174 -2.225 1.018
C -0.893 -0.537 -3.197
H -0.456 -2.479 -1.330
C 0.301 2.420 0.681
H -0.685 -1.542 -3.558
F 0.077 3.368 -0.240
C -0.482 -0.384 -1.760
C 0.050 -1.344 0.408
F -0.512 2.684 1.709
F 1.555 2.593 1.114
H -0.360 0.169 -3.833

## COc1ccc(/C=C/[C@@H]2S[C@@H](C(N)=O)N[C@@H]2Cl)cc1, C13H15ClN2O2S

Frequencies (harmonic, cm-1): 12, 26, 30, 54, 67, 68, 102, 114, 149, 184, 190, 203, 233, 262, 265, 304, 318, 356, 394, 405, 417, 421, 482, 525, 533, 544, 550, 569, 597, 636, 649, 668, 688, 730, 762, 790, 812, 822, 832, 861, 874, 886, 947, 951, 974, 991, 1011, 1029, 1047, 1081, 1102, 1128, 1147, 1158, 1182, 1195, 1206, 1213, 1221, 1240, 1257, 1288, 1295, 1312, 1328, 1337, 1344, 1352, 1386, 1390, 1452, 1454, 1481, 1508, 1517, 1556, 1602, 1623, 1661, 1699, 1776, 3024, 3063, 3070, 3093, 3131, 3134, 3160, 3176, 3186, 3195, 3209, 3221, 3534, 3598, 3739
Zero-point energy: 167.8 kcal/mol
Entropy at 298.15 K (vibrations below 60 cm^-1 counted as 60): 591.8 J/(mol K)
Rotational constants (GHz): 0.860, 0.103, 0.099

34
C13H15ClN2O2S
C -1.261 -2.040 -0.454
H 4.431 1.618 1.641
H 0.746 2.237 2.565
N 2.671 2.782 2.003
H 3.067 4.751 0.904
S 2.925 1.438 -0.229
O 5.700 3.217 0.114
C -3.357 -2.783 -1.377
C 1.280 1.554 0.565
H 0.769 2.439 0.183
C -1.575 -0.709 -0.728
H 4.472 5.418 0.113
C -3.687 -1.459 -1.665
H -3.071 0.580 -1.573
C -0.691 0.409 -0.395
H -1.853 -4.089 -0.544
C 3.756 2.316 1.145
O -4.282 -3.714 -1.722
H 0.853 -0.594 0.652
C 4.597 3.445 0.568
C -3.972 -5.066 -1.440
C -2.804 -0.444 -1.345
Cl 2.042 0.318 2.930
H -3.081 -5.387 -1.982
C -2.135 -3.073 -0.770
H -4.827 -5.643 -1.773
H -1.028 1.383 -0.739
H 3.006 2.997 2.934
H -0.317 -2.289 0.011
C 0.459 0.345 0.288
N 4.020 4.667 0.602
H -3.822 -5.221 -0.370
C 1.603 1.846 2.025
H -4.636 -1.251 -2.138

## COc1ccc(/C=C/[C@@H]2S[C@@H](C(N)=O)N[C@H]2Cl)cc1, C13H15ClN2O2S

Frequencies (harmonic, cm-1): 15, 29, 33, 62, 73, 82, 100, 106, 152, 179, 191, 205, 251, 262, 298, 307, 350, 389, 404, 429, 432, 441, 464, 489, 501, 529, 531, 583, 600, 645, 653, 705, 708, 729, 746, 772, 810, 820, 836, 860, 870, 887, 948, 949, 976, 985, 992, 1028, 1062, 1082, 1115, 1119, 1132, 1166, 1183, 1197, 1204, 1208, 1214, 1234, 1248, 1272, 1291, 1316, 1323, 1335, 1343, 1363, 1382, 1385, 1454, 1456, 1480, 1507, 1518, 1555, 1616, 1623, 1660, 1697, 1764, 3024, 3076, 3092, 3118, 3133, 3141, 3161, 3170, 3174, 3189, 3208, 3221, 3521, 3573, 3706
Zero-point energy: 167.9 kcal/mol
Entropy at 298.15 K (vibrations below 60 cm^-1 counted as 60): 586.8 J/(mol K)
Rotational constants (GHz): 1.035, 0.099, 0.097

34
C13H15ClN2O2S
C 0.008 -1.717 -3.905
O -0.639 -3.447 -5.381
C 0.672 -1.675 -1.331
C -0.581 4.138 5.286
O -1.177 3.953 4.017
H -0.694 0.010 -1.007
C 0.716 1.054 2.776
H -1.153 -2.827 -1.001
C -1.312 2.769 2.010
H 2.308 -2.782 -4.556
H 1.786 -3.899 -5.769
H 0.484 4.358 5.193
H -1.088 4.987 5.733
S 1.399 -1.091 -2.913
Cl 0.359 -4.306 -2.035
C -0.703 2.930 3.260
H -2.102 3.450 1.730
H -0.374 -0.902 -4.519
C 0.115 -0.540 -0.541
H 1.404 -0.805 1.073
C -0.905 1.759 1.163
H -1.390 1.658 0.202
H 0.806 2.170 4.601
C 0.307 -2.867 -4.880
H -0.717 3.259 5.917
H 1.511 0.387 3.082
N 1.599 -3.095 -5.197
H -1.689 -2.711 -3.371
C -0.414 -2.648 -1.776
C 0.317 2.069 3.645
H 1.443 -2.197 -0.771
N -1.006 -2.102 -2.935
C 0.587 -0.213 0.669
C 0.122 0.875 1.530